Geometry (computed, isolated molecules, Å, at the energy minimum)

C=CC[C@H]1CC[C@@H](C(F)F)C1=O, C9H12F2O:

Rotational constants (GHz): 1.579, 0.551, 0.522

24
C=CC[C@H]1CC[C@@H](C(F)F)C1=O
C -0.51 3.31 -0.87
C 0.24 2.72 0.06
C 0.84 1.36 -0.07
C 0.32 0.40 1.01
C -1.16 0.05 0.85
C -1.19 -1.13 -0.14
C 0.03 -1.96 0.26
C 0.67 -2.77 -0.84
F 0.95 -1.97 -1.91
F -0.19 -3.72 -1.28
C 1.02 -0.94 0.83
O 2.18 -1.17 1.06
H -0.92 4.30 -0.73
H -0.72 2.81 -1.81
H 0.43 3.24 0.99
H 1.93 1.41 0.03
H 0.63 0.96 -1.06
H 0.56 0.80 1.99
H -1.75 0.90 0.50
H -1.58 -0.26 1.81
H -2.11 -1.70 -0.09
H -1.07 -0.77 -1.16
H -0.21 -2.64 1.07
H 1.60 -3.24 -0.53

C=CC[C@H]1CC[C@H](CC(=O)O)C1=O, C10H14O3:

Rotational constants (GHz): 1.867, 0.401, 0.388

27
C=CC[C@H]1CC[C@H](CC(=O)O)C1=O
C -0.68 -1.83 -3.83
C -0.98 -0.77 -3.07
C 0.01 0.02 -2.29
C -0.27 -0.02 -0.79
C -0.12 -1.38 -0.11
C 0.12 -1.04 1.37
C 1.04 0.18 1.31
C 1.03 1.14 2.49
C -0.31 1.79 2.70
O -1.26 1.70 1.96
O -0.34 2.52 3.82
C 0.66 0.88 0.00
O 1.07 1.96 -0.34
H 0.34 -2.17 -3.92
H -1.44 -2.37 -4.37
H -2.02 -0.46 -2.99
H 1.02 -0.36 -2.48
H -0.00 1.07 -2.61
H -1.27 0.37 -0.59
H 0.75 -1.90 -0.52
H -0.98 -2.03 -0.26
H -0.83 -0.77 1.84
H 0.56 -1.86 1.92
H 2.07 -0.16 1.16
H 1.75 1.94 2.33
H 1.32 0.64 3.42
H -1.21 2.93 3.87